Computed conformers (gas phase, atoms numbered as in the SMILES, hydrogens last, machine-learned potential, ±0.4 kJ/mol)

**OC[C@@H](C[C@@H]1CO1)c1cccs1**

conformer: shape, ΔE (kJ/mol)
1: H13-O1-C2-C3 81°; O1-C2-C3-C4 -52°; C2-C3-C4-C5 -52°; C3-C4-C5-C6 148°; C2-C3-C8-C9 127°; hydrogen bond O1-H···O7 2.06 Å, 0.00
2: H13-O1-C2-C3 56°; O1-C2-C3-C4 176°; C2-C3-C4-C5 -176°; C3-C4-C5-C6 140°; C2-C3-C8-C9 115°, 3.37
3: H13-O1-C2-C3 -79°; O1-C2-C3-C4 73°; C2-C3-C4-C5 -61°; C3-C4-C5-C6 152°; C2-C3-C8-C9 -63°; hydrogen bond O1-H···O7 1.95 Å, 4.80
4: H13-O1-C2-C3 56°; O1-C2-C3-C4 176°; C2-C3-C4-C5 -173°; C3-C4-C5-C6 -97°; C2-C3-C8-C9 118°, 4.88
5: H13-O1-C2-C3 68°; O1-C2-C3-C4 59°; C2-C3-C4-C5 -172°; C3-C4-C5-C6 140°; C2-C3-C8-C9 120°, 7.31

**Nc1ccc([C@@H](Br)Cc2ccccc2)cc1**

1: H17-N1-C2-C3 27°; C4-C5-C6-Br7 -59°; C5-C6-C8-C9 63°; C6-C8-C9-C10 84°, 0.00
2: H17-N1-C2-C3 157°; C4-C5-C6-Br7 -59°; C5-C6-C8-C9 65°; C6-C8-C9-C10 90°, 0.01
3: H17-N1-C2-C3 -157°; C4-C5-C6-Br7 -58°; C5-C6-C8-C9 63°; C6-C8-C9-C10 84°, 0.46

**O=C(Nc1onc(F)c1F)Nc1nncn1C(=O)O**

1: O1-C2-N3-C4 -3°; C2-N3-C4-O5 -136°; O1-C2-N11-C12 176°; C2-N11-C12-N13 3°; C15-N16-C17-O18 -180°; hydrogen bond N3-H···N13 1.89 Å; hydrogen bond N11-H···O18 2.05 Å, 0.00
2: O1-C2-N3-C4 0°; C2-N3-C4-O5 0°; O1-C2-N11-C12 180°; C2-N11-C12-N13 0°; C15-N16-C17-O18 180°; hydrogen bond N3-H···N13 1.86 Å; hydrogen bond N11-H···O18 2.06 Å, 9.95
3: O1-C2-N3-C4 0°; C2-N3-C4-O5 179°; O1-C2-N11-C12 -179°; C2-N11-C12-N13 0°; C15-N16-C17-O18 0°; hydrogen bond N3-H···N13 1.87 Å, 13.05
4: O1-C2-N3-C4 0°; C2-N3-C4-O5 0°; O1-C2-N11-C12 -180°; C2-N11-C12-N13 0°; C15-N16-C17-O18 0°; hydrogen bond N3-H···N13 1.85 Å, 18.44

**C#CC/C=C\N(C(=O)c1cccnc1)c1cnn[nH]1**

1: C2-C3-C4-C5 118°; C4-C5-N6-C7 -63°; C5-N6-C7-O8 171°; N6-C7-C9-C10 146°; C5-N6-C15-C16 -1°; hydrogen bond N19-H···O8 2.03 Å, 0.00
2: C2-C3-C4-C5 28°; C4-C5-N6-C7 57°; C5-N6-C7-O8 -172°; N6-C7-C9-C10 48°; C5-N6-C15-C16 2°; hydrogen bond N19-H···O8 2.03 Å, 0.72
3: C2-C3-C4-C5 119°; C4-C5-N6-C7 -121°; C5-N6-C7-O8 -166°; N6-C7-C9-C10 49°; C5-N6-C15-C16 -8°; hydrogen bond N19-H···O8 2.02 Å, 1.58
4: C2-C3-C4-C5 39°; C4-C5-N6-C7 -126°; C5-N6-C7-O8 -174°; N6-C7-C9-C10 56°; C5-N6-C15-C16 7°; hydrogen bond N19-H···O8 2.04 Å, 3.54
5: C2-C3-C4-C5 125°; C4-C5-N6-C7 125°; C5-N6-C7-O8 165°; N6-C7-C9-C10 137°; C5-N6-C15-C16 9°; hydrogen bond N19-H···O8 2.01 Å, 3.88